Electron affinities of radicals (computed, gas phase, 298.15 K, machine-learned potential, ±2 kJ/mol)

radical	anion	electron affinity (kJ/mol)
[O]c1ccncc1F	[O-]c1ccncc1F	303.1
CC(C)C[N]C(=O)C(N)CO	CC(C)C[N-]C(=O)C(N)CO	298.4
CC(C)CNC(=O)[C](N)CO	CC(C)CNC(=O)[C-](N)CO	117.4
CC(C)[C]1CC(C(C)C)OC1=O	CC(C)[C-]1CC(C(C)C)OC1=O	158.9
[CH2]C(=O)NC1CCC(C(C)=O)C1	[CH2-]C(=O)NC1CCC(C(C)=O)C1	155.4
CC(=O)[N]C1CCC(C(C)=O)C1	CC(=O)[N-]C1CCC(C(C)=O)C1	290.5
CC(=O)NC1CC[C](C(C)=O)C1	CC(=O)NC1CC[C-](C(C)=O)C1	180.1
[CH2]C(=O)C1CCC(NC(C)=O)C1	[CH2-]C(=O)C1CCC(NC(C)=O)C1	250.9
[O]C(=O)CC(O)CBr	O=C([O-])CC(O)CBr	400.1
O=C(O)[CH]C(O)CBr	O=C(O)[CH-]C(O)CBr	243.6
[C]#Cc1ccc(S(C)(=O)=O)s1	[C-]#Cc1ccc(S(C)(=O)=O)s1	363.9
C#Cc1ccc(S([CH2])(=O)=O)s1	C#Cc1ccc(S([CH2-])(=O)=O)s1	253.3
CCCC#CC[NH]	CCCC#CC[NH-]	90.1